Calculated geometry (isolated molecules, Å, at the energy minimum)

COc1ccc(C(CN(C)C)(OC)OC)cc1, C13H21NO3:

38
COc1ccc(C(CN(C)C)(OC)OC)cc1
C 0.7259 0.3972 2.7195
C 1.4146 0.5391 0.0373
C -0.4752 -2.1328 -2.1303
H -1.9800 -2.9674 0.7140
H -2.4532 3.4434 0.1366
C -1.8034 -0.7466 -0.6602
C -1.6807 -3.0957 -0.3248
C 2.4182 0.4651 1.0051
H -2.3280 -0.8019 0.2927
C -1.3629 1.0881 -2.9407
H -2.5758 -0.6998 -1.4443
H -2.5822 -3.2967 -0.9259
O -0.4580 0.9448 -1.8584
H 0.1126 -1.2795 -2.4565
H 1.6864 0.5957 -1.0057
H -1.2964 0.4821 2.0440
H -2.2688 1.6099 -2.6335
H -1.2033 3.2195 -1.1089
H 4.5731 -0.5524 2.3885
C 4.3351 0.3037 3.0221
H 4.8833 0.2269 3.9549
C -0.2555 0.4689 1.7492
C 2.0727 0.3923 2.3494
H 3.4512 0.4638 0.6938
H 0.4751 0.3453 3.7692
H -0.8078 2.9516 0.6000
O 2.9663 0.3155 3.3728
H -1.2994 -2.2932 -2.8454
H -1.6339 0.1218 -3.3679
H -0.8440 1.6744 -3.6940
N -0.9607 -1.9203 -0.7787
O -2.0418 1.5145 -0.2590
C -1.5883 2.8554 -0.1557
H 4.6187 1.2235 2.5076
H 0.1602 -3.0169 -2.1446
H -1.0293 -3.9659 -0.3897
C -1.0415 0.5853 -0.6262
C 0.0763 0.5412 0.3936

Rotational constants (GHz): 0.694, 0.298, 0.258

COc1ccc(C(CN)(OC)OC)cc1, C11H17NO3:

32
COc1ccc(C(CN)(OC)OC)cc1
C 0.7934 2.6633 -0.2175
H -2.2153 -3.4004 0.1357
H -0.6377 4.9107 0.0321
C 0.1769 -0.0679 -0.1469
O 1.0135 -2.3321 0.0497
O 1.1757 3.9636 -0.3145
C -0.3026 2.2155 0.5106
C -0.1372 -1.5494 -0.1707
H 0.4110 4.7216 1.4590
H -0.7026 -3.8065 0.9724
O -1.1090 -1.7725 0.8275
C 1.6497 -2.1060 1.2984
C 0.3950 4.9126 0.3847
C -0.6021 0.8516 0.5381
H 2.4356 2.1112 -1.4696
C 1.2759 0.3992 -0.8759
H -2.0883 -3.1734 1.8888
H 0.1500 -1.7633 -2.2753
H 1.9915 -1.0739 1.3876
H 1.9018 -0.3075 -1.4047
H -0.7612 -3.0651 -1.5493
C -0.6363 -1.9829 -1.5553
C 1.5854 1.7452 -0.9125
C -1.5456 -3.1160 0.9498
H -1.7227 -0.3565 -2.0967
H -1.4499 0.5044 1.1088
H 2.5035 -2.7761 1.3290
H -2.5738 -1.4498 -1.2649
H 0.8450 5.8782 0.1811
H 0.9786 -2.3288 2.1286
N -1.8699 -1.3520 -1.9862
H -0.9281 2.9029 1.0583

Rotational constants (GHz): 1.193, 0.331, 0.318

COc1ccc(CC(OC)(OC)C(=O)O)cc1, C12H16O5:

33
COc1ccc(CC(OC)(OC)C(=O)O)cc1
C -0.6568 -0.8344 -1.6571
C 0.3878 -0.8365 1.5599
H -0.2876 2.8990 2.1938
C -0.8121 1.1617 1.0350
H 3.3050 0.9183 3.8345
H -0.6627 -0.8519 -4.2970
H -2.4237 1.2538 -1.5823
H 1.2946 0.4007 -2.0176
C 0.8669 1.1929 2.7597
C -0.8308 -1.8116 -3.8066
H 2.8955 2.0606 5.1330
C 0.8061 -1.3346 -1.5550
H -2.3386 0.5428 -3.2050
H 0.1096 -2.3606 -3.7446
C 2.5006 1.3053 4.4622
O 1.0575 -2.4687 -1.2607
H 2.0717 0.4887 5.0454
O 1.5119 1.9520 3.6847
C -0.5783 -0.1957 0.7932
H -1.5479 -2.3917 -4.3777
O -1.4006 -1.6372 -2.5149
H 0.5926 -1.8851 1.3876
C -1.7939 1.1221 -2.4615
O 1.7509 -0.4291 -1.8097
O -0.5625 0.4967 -2.1326
H -2.3456 -0.5934 -0.3778
H -1.5634 1.6887 0.4617
C 1.1128 -0.1581 2.5389
H -1.3548 -2.0060 -0.0537
C -0.1045 1.8513 2.0031
H 1.8549 -0.6929 3.1105
H -1.5375 2.0957 -2.8666
C -1.3175 -0.9428 -0.2828

Rotational constants (GHz): 1.025, 0.261, 0.237

COc1ccc(CC(OC)(OC)C(F)(F)F)cc1, C12H15F3O3:

33
COc1ccc(CC(OC)(OC)C(F)(F)F)cc1
H 3.0879 -0.7548 -1.6651
H 5.1580 3.1318 -1.9144
H -2.1144 -2.0448 2.9131
C 4.2967 2.9640 -1.2768
C 0.6520 0.0544 0.5740
O 3.9285 1.6126 -1.4654
H 0.4467 1.9897 1.4615
H -2.2233 -3.0732 -1.7874
H 2.3627 2.9761 0.3061
O -2.9049 -1.0693 1.2506
H 1.1432 -1.7439 -0.4916
H 4.5705 3.1578 -0.2381
C 2.4967 -0.1668 -0.9776
C 1.4136 -0.7125 -0.3143
F -3.4930 0.4945 -0.6933
C 1.0206 1.3761 0.7795
C -1.7967 -0.7456 0.4586
F -1.4579 0.8506 -1.2729
C -2.2422 0.5660 -0.2360
H -0.8030 0.0972 2.1415
H -2.6374 -1.3902 -2.1705
H 3.4898 3.6378 -1.5698
C 2.8493 1.1682 -0.7665
H -2.3567 -3.0617 1.4716
O -1.4905 -1.7397 -0.4685
F -2.1900 1.5944 0.6151
C -2.5294 -2.1196 -1.3692
C 2.1108 1.9439 0.1190
H -0.2667 -1.5176 1.6829
C -0.5309 -0.5333 1.2963
H -3.7541 -2.4799 2.4026
C -2.7573 -2.2313 2.0530
H -3.4785 -2.2309 -0.8480

Rotational constants (GHz): 0.869, 0.232, 0.222

COc1ccc(CC(OC)(OC)N(C)C)cc1, C13H21NO3:

38
COc1ccc(CC(OC)(OC)N(C)C)cc1
H 0.8449 2.2900 2.0396
H 2.0987 1.2105 -0.5105
H -1.4612 4.2006 -2.5412
C -0.7454 1.5142 -0.8247
H 3.0413 -3.8481 2.2633
H -1.9197 -1.0120 0.5062
O 0.9748 -3.9924 2.1358
C 2.2569 -4.5837 2.0763
H -1.2568 -2.8244 2.0400
C -0.9301 -1.4378 0.4276
H -0.3520 4.2232 -1.1467
H 0.4432 0.3509 -2.1499
H 1.9427 -1.1665 -1.3148
H 2.2758 -5.3376 2.8559
H -1.2313 -0.1217 -2.1144
H 2.1500 2.8719 0.0893
C -0.3934 0.1654 -1.4777
C 1.6174 -2.5414 0.2889
H -0.7116 1.4798 1.8441
O -0.8935 2.3729 -1.9306
C 0.2902 1.5672 1.4399
C -1.2035 3.7202 -1.6016
H -3.9378 1.3724 -0.1634
N 0.2374 2.0722 0.0761
C -3.0975 1.1159 -0.8023
H 0.7945 0.5976 1.5220
C -0.0324 -0.9438 -0.5275
H -2.0478 3.7750 -0.9145
C 0.7133 -3.0050 1.2370
H 1.4996 2.5452 -1.5211
C 1.5635 2.1692 -0.5024
H -3.1607 1.6791 -1.7327
C 1.2305 -1.5197 -0.5796
H -3.1406 0.0487 -1.0312
H 2.6105 -2.9560 0.2099
H 2.4286 -5.0569 1.1077
C -0.5659 -2.4484 1.2988
O -1.9327 1.4532 -0.0716

Rotational constants (GHz): 1.066, 0.249, 0.232

COc1ccc(CC(OC)(OC)OC)cc1, C12H18O4:

34
COc1ccc(CC(OC)(OC)OC)cc1
H -0.4839 -0.6175 -2.2743
H -2.7910 4.8368 0.2952
O 1.2429 -1.9244 1.0438
H 1.6005 0.1780 -1.4201
C -0.1760 0.7478 1.4500
H -0.2018 -3.3954 1.2875
C 1.1188 -1.5720 -0.2915
C -1.8390 2.4381 1.0154
H -1.4432 -2.1043 -2.2345
H 1.2260 -3.4568 2.3495
C -0.3716 1.6909 -0.7345
C 0.2589 0.7975 0.1197
C 0.8769 -3.2696 1.3385
H -4.2556 4.5830 1.2686
H 3.5734 -2.2116 0.2686
H 0.2989 0.0617 2.1356
H -0.0470 1.7631 -1.7654
C -3.4909 4.0912 0.6768
H -1.5465 1.5135 2.9185
H 2.2934 0.1320 0.1929
O 2.0137 -2.3051 -1.0982
H -3.9585 3.5721 -0.1619
H 3.7432 -1.1453 -1.1461
C 3.3858 -2.1172 -0.8012
H 3.9223 -2.8976 -1.3326
H -1.8766 3.1921 -1.0056
O -2.8474 3.1827 1.5462
C -1.2089 1.5524 1.8926
C 1.3864 -0.0654 -0.3790
H 1.3554 -3.9626 0.6479
O -0.1529 -1.9391 -0.7049
H 0.2646 -2.1731 -2.7245
C -0.4545 -1.6883 -2.0676
C -1.4160 2.5126 -0.3054

Rotational constants (GHz): 1.227, 0.257, 0.245